Calculated bond lengths and angles of C[C@@H]1CCC[C@@H]2O[C@@H](CCCc3nnsn3)CC[C@H]2CC1 (isolated molecules, atoms numbered as in the SMILES, hydrogens last)

bond	length (Å)
C1-C2	1.524
C2-C3	1.532
C3-C4	1.534
C4-C5	1.530
C5-C6	1.530
C6-O7	1.434
O7-C8	1.423
C8-C9	1.516
C9-C10	1.525
C10-C11	1.533
C11-C12	1.490
C12:N13	1.374
N13:N14	1.295
N14:S15	1.652
S15:N16	1.615
C8-C17	1.535
C17-C18	1.524
C18-C19	1.528
C19-C20	1.533
C20-C21	1.526
C21-C2	1.529
C19-C6	1.545
N16:C12	1.322
C1-H22	1.091
C1-H23	1.091
C1-H24	1.091
C2-H25	1.096
C3-H26	1.092
C3-H27	1.092
C4-H28	1.091
C4-H29	1.093
C5-H30	1.093
C5-H31	1.094
C6-H32	1.093
C8-H33	1.094
C9-H34	1.094
C9-H35	1.092
C10-H36	1.089
C10-H37	1.091
C11-H38	1.089
C11-H39	1.088
C17-H40	1.092
C17-H41	1.092
C18-H42	1.092
C18-H43	1.092
C19-H44	1.094
C20-H45	1.093
C20-H46	1.095
C21-H47	1.094
C21-H48	1.092

angle	value (degrees)
C1-C2-C3	110.0
C1-C2-C21	111.9
C3-C2-C21	115.0
C2-C3-C4	115.4
C3-C4-C5	115.6
C4-C5-C6	118.9
C5-C6-O7	108.3
C5-C6-C19	115.3
O7-C6-C19	111.1
C6-O7-C8	113.2
O7-C8-C9	107.2
O7-C8-C17	110.3
C9-C8-C17	112.4
C8-C9-C10	114.4